# Conformers of C/N=C(/C#N)COc1ccccc1 (calculated, isolated molecules, atoms numbered as in the SMILES, hydrogens last, ±0.1 kcal/mol)

conformer	shape	energy above the lowest (kcal/mol)
1	N2-C3-C6-O7 -46°; C3-C6-O7-C8 -66°; C6-O7-C8-C9 -8°	0.00
2	N2-C3-C6-O7 -62°; C3-C6-O7-C8 179°; C6-O7-C8-C9 1°	0.79
3	N2-C3-C6-O7 164°; C3-C6-O7-C8 -73°; C6-O7-C8-C9 0°	1.01
4	N2-C3-C6-O7 179°; C3-C6-O7-C8 -178°; C6-O7-C8-C9 -2°	1.23
5	N2-C3-C6-O7 -74°; C3-C6-O7-C8 179°; C6-O7-C8-C9 -1°	1.54